## Bonds broken and formed, calculated (gas phase, 298.15 K, bond dissociation enthalpies in kJ/mol, ±2 kJ/mol)

CC(N)c1ccco1 + chlorine (ClCl) → chloromethane (CCl) + NC(Cl)c1ccco1; broken C-C in CC(N)c1ccco1 294, Cl-Cl in chlorine (ClCl) 242; formed C-Cl in chloromethane (CCl) 350, C-Cl in NC(Cl)c1ccco1 280; ΔH 536 - 630 = -94 kJ/mol